## Computed conformers (gas phase, atoms numbered as in the SMILES, hydrogens last, ±0.004 eV)

### C#CNc1cccc(CC(C)C)c1SCOC(F)(F)F

| conformer | shape | ΔE (eV) |
| --- | --- | --- |
| 1 | C2-N3-C4-C5 -6°; C7-C8-C9-C10 100°; C8-C9-C10-C11 173°; C8-C13-S14-C15 -101°; C13-S14-C15-O16 73° | 0.000 |
| 2 | C2-N3-C4-C5 4°; C7-C8-C9-C10 99°; C8-C9-C10-C11 174°; C8-C13-S14-C15 -88°; C13-S14-C15-O16 -68° | 0.015 |
| 3 | C2-N3-C4-C5 -7°; C7-C8-C9-C10 -94°; C8-C9-C10-C11 -172°; C8-C13-S14-C15 -113°; C13-S14-C15-O16 81° | 0.031 |
| 4 | C2-N3-C4-C5 -2°; C7-C8-C9-C10 -73°; C8-C9-C10-C11 175°; C8-C13-S14-C15 85°; C13-S14-C15-O16 66° | 0.035 |
| 5 | C2-N3-C4-C5 -7°; C7-C8-C9-C10 -41°; C8-C9-C10-C11 178°; C8-C13-S14-C15 -103°; C13-S14-C15-O16 78° | 0.073 |

### C#CNc1cccnc1

| conformer | shape | ΔE (eV) |
| --- | --- | --- |
| 1 | C2-N3-C4-C5 -1° | 0.000 |
| 2 | C2-N3-C4-C5 -179° | 0.034 |